Conformers (calculated, isolated molecules, atoms numbered as in the SMILES, hydrogens last, from a machine-learned potential, ±0.4 kJ/mol)

O=C(CBr)C(=O)CBr:

conformer,shape,energy above the lowest (kJ/mol)
1,O1-C2-C3-Br4 -108°; O1-C2-C5-O6 -154°; C2-C5-C7-Br8 74°,0.0
2,O1-C2-C3-Br4 -98°; O1-C2-C5-O6 -180°; C2-C5-C7-Br8 -81°,3.1
3,O1-C2-C3-Br4 0°; O1-C2-C5-O6 156°; C2-C5-C7-Br8 -75°,4.1
4,O1-C2-C3-Br4 1°; O1-C2-C5-O6 180°; C2-C5-C7-Br8 179°,8.1

CC[C@@H]1CC[C@@H](C=O)CC1:

conformer,shape,energy above the lowest (kJ/mol)
1,C1-C2-C3-C4 -174°; C5-C6-C7-O8 -1°; C2 on C3 equatorial; C7 on C6 equatorial,0.0
2,C1-C2-C3-C4 63°; C5-C6-C7-O8 1°; C2 on C3 equatorial; C7 on C6 equatorial,3.5
3,C1-C2-C3-C4 -179°; C5-C6-C7-O8 120°,22.9
4,C1-C2-C3-C4 -177°; C5-C6-C7-O8 -2°,23.1
5,C1-C2-C3-C4 -72°; C5-C6-C7-O8 -3°,24.1

CC(=O)OCC(=O)NO:

conformer,shape,energy above the lowest (kJ/mol)
1,C1-C2-O4-C5 -178°; C2-O4-C5-C6 -82°; O4-C5-C6-O7 -91°; C5-C6-N8-O9 -172°; C6-N8-O9-H16 -5°; hydrogen bond N8-H···O3 2.09 Å; hydrogen bond O9-H···O7 1.98 Å,0.0
2,C1-C2-O4-C5 177°; C2-O4-C5-C6 84°; O4-C5-C6-O7 130°; C5-C6-N8-O9 -173°; C6-N8-O9-H16 -2°; hydrogen bond N8-H···O3 2.07 Å; hydrogen bond O9-H···O7 1.97 Å,0.5
3,C1-C2-O4-C5 180°; C2-O4-C5-C6 175°; O4-C5-C6-O7 172°; C5-C6-N8-O9 173°; C6-N8-O9-H16 5°; hydrogen bond O9-H···O7 1.97 Å,1.7
4,C1-C2-O4-C5 180°; C2-O4-C5-C6 101°; O4-C5-C6-O7 178°; C5-C6-N8-O9 172°; C6-N8-O9-H16 4°; hydrogen bond O9-H···O7 1.97 Å,4.2